**Computed proton affinities (gas phase, 298.15 K, machine-learned potential, ±0.6 kcal/mol)**

CN(C)C1CCN(Cc2ccccc2)C1:

ion formed                   atom  proton affinity (kcal/mol)
CN(C)C1CC[NH+](Cc2ccccc2)C1  N     238.2
C[NH+](C)C1CCN(Cc2ccccc2)C1  N     236.8

COC(=O)c1cc(C(C)(C)C)on1:

ion formed                    atom  proton affinity (kcal/mol)
COC(=O)c1cc(C(C)(C)C)o[nH+]1  N     211.5
COC(=[OH+])c1cc(C(C)(C)C)on1  O     203.4
C[OH+]C(=O)c1cc(C(C)(C)C)on1  O     185.6

CCc1cc(OC)nc(C(F)(F)F)n1:

ion formed                    atom  proton affinity (kcal/mol)
CCc1cc(OC)nc(C(F)(F)F)[nH+]1  N     217.5
CCc1cc(OC)[nH+]c(C(F)(F)F)n1  N     210.9
CCc1cc([OH+]C)nc(C(F)(F)F)n1  O     173.0

COC(=O)c1cccc(-c2ccccc2)c1SC:

ion formed                        atom  proton affinity (kcal/mol)
COC(=[OH+])c1cccc(-c2ccccc2)c1SC  O     219.6